## Effects of one substituent, calculated (isolated molecules)

### Length of the C=O bond

substituent,molecule,length of the C=O bond (Å)
cyano,COC(=O)c1cccc(C#N)c1,1.205
nitro,COC(=O)c1cccc([N+](=O)[O-])c1,1.206
trifluoromethyl,COC(=O)c1cccc(C(F)(F)F)c1,1.206
ethyl,CCc1cccc(C(=O)OC)c1,1.207
hydroxy,COC(=O)c1cccc(O)c1,1.207

substituent,molecule,length of the C=O bond (Å)
fluoro,C[Si](C)(C)CC(=O)F,1.185
trifluoromethoxy,C[Si](C)(C)CC(=O)OC(F)(F)F,1.193
acetoxy,CC(=O)OC(=O)C[Si](C)(C)C,1.201
H,C[Si](C)(C)CC=O,1.211
isopropenyl,C=C(C)C(=O)C[Si](C)(C)C,1.220

### Length of the N-S bond

substituent,molecule,length of the N-S bond (Å)
ethyl,CCCNS(=O)(=O)CN,1.634
isopropyl,CC(C)CNS(=O)(=O)CN,1.638
acetyl,CC(=O)CNS(=O)(=O)CN,1.638
benzyl,NCS(=O)(=O)NCCc1ccccc1,1.644
phenyl,NCS(=O)(=O)NCc1ccccc1,1.652